Reaction enthalpies from bond strengths, computed (gas phase, 298.15 K, bond dissociation enthalpies in kJ/mol, from a machine-learned potential, ±1.9 kJ/mol)

bromoethane, CCBr + hydrogen peroxide, OO → methanol, CO + OCBr
Broken: C-C in bromoethane, CCBr 377.6, O-O in hydrogen peroxide, OO 209.5
Formed: C-O in methanol, CO 384.1, C-O in OCBr 397.4
ΔH = 587.1 - 781.5 = -194.4 kJ/mol

CCC(N)CCC(=O)O + hydrogen peroxide, OO → NC(CO)CCC(=O)O + methanol, CO
Broken: C-C in CCC(N)CCC(=O)O 373.7, O-O in hydrogen peroxide, OO 209.5
Formed: C-O in NC(CO)CCC(=O)O 403.7, C-O in methanol, CO 384.1
ΔH = 583.2 - 787.8 = -204.6 kJ/mol